# Computed bonds broken and formed (gas phase, 298.15 K, bond dissociation enthalpies in kcal/mol, ±0.5 kcal/mol)

C#CCC(=O)CC#C + OO → C#CO + C#CCC(=O)CO; broken C-C in C#CCC(=O)CC#C 117.4, O-O in OO 50.1; formed C-O in C#CO 122.4, C-O in C#CCC(=O)CO 89.5; ΔH 167.5 - 211.9 = -44.4 kcal/mol

CCC(O)CNC(C)=O + [H][H] → CCC(O)CNC=O + C; broken C-C in CCC(O)CNC(C)=O 89.3, H-H in [H][H] 104.1; formed C-H in CCC(O)CNC=O 94.9, C-H in C 104.7; ΔH 193.4 - 199.6 = -6.2 kcal/mol

CCc1ccc(C(N)=O)nn1 + C → CN + CCc1ccc(C=O)nn1; broken N-C in CCc1ccc(C(N)=O)nn1 106.0, C-H in C 104.7; formed N-C in CN 84.2, C-H in CCc1ccc(C=O)nn1 94.0; ΔH 210.7 - 178.2 = 32.5 kcal/mol

N#Cc1cncc([N+](=O)[O-])c1 + ClCl → Cl + N#Cc1cncc([N+](=O)[O-])c1Cl; broken H-C in N#Cc1cncc([N+](=O)[O-])c1 117.3, Cl-Cl in ClCl 57.8; formed H-Cl in Cl 103.0, C-Cl in N#Cc1cncc([N+](=O)[O-])c1Cl 93.3; ΔH 175.1 - 196.3 = -21.2 kcal/mol

CSC1OC1C + C → CC + CSC1CO1; broken C-C in CSC1OC1C 96.5, C-H in C 104.7; formed C-C in CC 90.0, C-H in CSC1CO1 103.4; ΔH 201.2 - 193.4 = 7.8 kcal/mol

COCCOCC(=O)O + F → O=C(O)CF + COCCO; broken C-O in COCCOCC(=O)O 81.2, F-H in F 136.3; formed C-F in O=C(O)CF 104.0, O-H in COCCO 106.9; ΔH 217.5 - 210.9 = 6.6 kcal/mol

Fc1ncccc1S + [H][H] → S + Fc1ccccn1; broken S-C in Fc1ncccc1S 89.4, H-H in [H][H] 104.1; formed S-H in S 90.9, C-H in Fc1ccccn1 115.0; ΔH 193.5 - 205.9 = -12.4 kcal/mol